Calculated positions (Å) and forces (meV/Å, ±9), a distorted molecule. Atoms in the order of the SMILES, hydrogens last

CC(=O)CC(=S)OCF

Energy above the relaxed shape: 278 meV

C1: at (-1.439, -0.336, 1.419); force (4, -3, 8)
C2: at (-0.192, -1.168, 1.312); force (38, -3, -7)
O3: at (-0.168, -2.353, 1.543); force (-17, 9, 3)
C4: at (1.101, -0.437, 0.933); force (-25, -63, -31)
C5: at (0.897, 0.565, -0.161); force (-85, 140, -380)
S6: at (1.038, 2.172, -0.011); force (11, 34, -55)
O7: at (0.548, -0.103, -1.286); force (-58, -518, -773)
C8: at (0.189, 0.581, -2.487); force (-91, 4502, 5015)
F9: at (-1.109, 1.050, -2.284); force (619, -608, -617)
H10: at (-1.252, 0.539, 2.042); force (-7, 4, -5)
H11: at (-1.723, 0.028, 0.431); force (6, 3, -6)
H12: at (-2.242, -0.935, 1.834); force (-8, -8, 6)
H13: at (1.820, -1.192, 0.618); force (-17, 17, 2)
H14: at (1.473, 0.077, 1.817); force (4, 20, 7)
H15: at (0.817, 1.512, -2.530); force (-430, -1034, -409)
H16: at (0.244, -0.054, -3.254); force (58, -2490, -2758)